**Isomers of C5H6N4O2S (calculated, gas phase, 298.15 K, machine-learned potential, ±0.01 eV)**

isomer: relative enthalpy (eV)
O/N=C/c1cc(OCS)nnn1: 0.000
O/N=C\c1cc(OCS)nnn1: 0.081